Dissociation curves, calculated (gas phase, molecules kept rigid in the shapes that they have in contact, zero with the same shapes far apart, ±0.4 kJ/mol):

C[C@@H](O)C1CC1 and ethane (CC), O···C

| distance (Å) | energy (kJ/mol) |
| --- | --- |
| 3.09 | -3 |
| 3.29 | -8 |
| 3.49 | -9 |
| 3.69 | -8 |
| 3.89 | -7 |
| 4.19 | -5 |
| 4.49 | -4 |
| 4.99 | -2 |
| 5.49 | -1 |
| 6.49 | -1 |
| 7.49 | 0 |
| 9.49 | 0 |

C=CCC=N and methanethiol (CS), N···S

| distance (Å) | energy (kJ/mol) |
| --- | --- |
| 3.15 | -12 |
| 3.35 | -17 |
| 3.55 | -19 |
| 3.75 | -18 |
| 3.95 | -16 |
| 4.25 | -13 |
| 4.55 | -10 |
| 5.05 | -7 |
| 5.55 | -5 |
| 6.55 | -2 |
| 7.55 | -1 |
| 9.55 | 0 |

[O-][N+]#CCCO and pyrrole (c1cc[nH]c1), O···H

| distance (Å) | energy (kJ/mol) |
| --- | --- |
| 1.65 | -30 |
| 1.85 | -50 |
| 2.05 | -55 |
| 2.25 | -52 |
| 2.45 | -47 |
| 2.75 | -38 |
| 3.05 | -29 |
| 3.55 | -19 |
| 4.05 | -12 |
| 5.05 | -5 |
| 6.05 | -2 |
| 8.05 | -1 |

methylamine (CN) and thiophene (c1ccsc1), N···C

| distance (Å) | energy (kJ/mol) |
| --- | --- |
| 3.00 | -6 |
| 3.20 | -12 |
| 3.40 | -13 |
| 3.60 | -13 |
| 3.80 | -11 |
| 4.10 | -8 |
| 4.40 | -6 |
| 4.90 | -4 |
| 5.40 | -2 |
| 6.40 | -1 |
| 7.40 | 0 |
| 9.40 | 0 |

N=C(N)CO and ethylene oxide (C1CO1), H···O

| distance (Å) | energy (kJ/mol) |
| --- | --- |
| 1.53 | -16 |
| 1.73 | -36 |
| 1.93 | -40 |
| 2.13 | -38 |
| 2.33 | -33 |
| 2.63 | -25 |
| 2.93 | -19 |
| 3.43 | -11 |
| 3.93 | -7 |
| 4.93 | -3 |
| 5.93 | -1 |
| 7.93 | 0 |

acetylene (C#C) and OC=O, C···H

| distance (Å) | energy (kJ/mol) |
| --- | --- |
| 1.88 | -10 |
| 2.08 | -19 |
| 2.28 | -21 |
| 2.48 | -20 |
| 2.68 | -17 |
| 2.98 | -13 |
| 3.28 | -10 |
| 3.78 | -6 |
| 4.28 | -3 |
| 5.28 | -1 |
| 6.28 | -1 |
| 8.28 | 0 |